## Calculated conformers (isolated molecules, atoms numbered as in the SMILES, hydrogens last, machine-learned potential, ±0.004 eV)

### COC(=O)[C@H]1C=CCC[C@H]1CC(=O)O

conformer: shape | energy above the lowest (eV)
1: C1-O2-C3-O4 -1°; O2-C3-C5-C6 139°; C9-C10-C11-C12 -175°; C10-C11-C12-O13 20°; C11-C12-O14-H28 -178° | 0.000
2: C1-O2-C3-O4 -1°; O2-C3-C5-C6 131°; C9-C10-C11-C12 -71°; C10-C11-C12-O13 -15°; C11-C12-O14-H28 178° | 0.024
3: C1-O2-C3-O4 0°; O2-C3-C5-C6 -36°; C9-C10-C11-C12 -175°; C10-C11-C12-O13 18°; C11-C12-O14-H28 -179° | 0.041
4: C1-O2-C3-O4 0°; O2-C3-C5-C6 -51°; C9-C10-C11-C12 -71°; C10-C11-C12-O13 -17°; C11-C12-O14-H28 178° | 0.048
5: C1-O2-C3-O4 -1°; O2-C3-C5-C6 37°; C9-C10-C11-C12 -62°; C10-C11-C12-O13 -19°; C11-C12-O14-H28 177° | 0.053

### COC(=O)[C@H]1C=CCC[C@@H]1N

1: C1-O2-C3-O4 0°; O2-C3-C5-C6 58°; C9-C10-N11-H23 169° | 0.000
2: C1-O2-C3-O4 0°; O2-C3-C5-C6 -133°; C9-C10-N11-H23 52° | 0.070
3: C1-O2-C3-O4 1°; O2-C3-C5-C6 -31°; C9-C10-N11-H23 -54° | 0.075
4: C1-O2-C3-O4 0°; O2-C3-C5-C6 158°; C9-C10-N11-H23 -171° | 0.091
5: C1-O2-C3-O4 2°; O2-C3-C5-C6 67°; C9-C10-N11-H23 174° | 0.103

### COC(=O)[C@H]1C=CCC[C@H]1N(C)C

1: C1-O2-C3-O4 -4°; O2-C3-C5-C6 127°; C9-C10-N11-C12 -170° | 0.000
2: C1-O2-C3-O4 4°; O2-C3-C5-C6 -59°; C9-C10-N11-C12 -50° | 0.007
3: C1-O2-C3-O4 -1°; O2-C3-C5-C6 124°; C9-C10-N11-C12 57° | 0.044
4: C1-O2-C3-O4 -6°; O2-C3-C5-C6 165°; C9-C10-N11-C12 62° | 0.076

### COC(=O)[C@H]1C=CCC[C@@H]1N(C)C

1: C1-O2-C3-O4 -1°; O2-C3-C5-C6 102°; C9-C10-N11-C12 80° | 0.000
2: C1-O2-C3-O4 2°; O2-C3-C5-C6 -68°; C9-C10-N11-C12 75° | 0.018
3: C1-O2-C3-O4 -1°; O2-C3-C5-C6 116°; C9-C10-N11-C12 160° | 0.049
4: C1-O2-C3-O4 1°; O2-C3-C5-C6 85°; C9-C10-N11-C12 59° | 0.066

### COC(=O)[C@H]1C=CCC[C@@H]1c1ccc(C#N)cc1

1: C1-O2-C3-O4 1°; O2-C3-C5-C6 79°; C9-C10-C11-C12 -52° | 0.000
2: C1-O2-C3-O4 0°; O2-C3-C5-C6 -89°; C9-C10-C11-C12 123° | 0.053

### COC(=O)[C@H]1C=CCC[C@@H]1c1ccc(C)cc1

1: C1-O2-C3-O4 1°; O2-C3-C5-C6 82°; C9-C10-C11-C12 128° | 0.000
2: C1-O2-C3-O4 1°; O2-C3-C5-C6 65°; C9-C10-C11-C12 -92° | 0.033
3: C1-O2-C3-O4 1°; O2-C3-C5-C6 -77°; C9-C10-C11-C12 -56° | 0.036